Electron affinities of radicals, calculated (gas phase, 298.15 K, machine-learned potential, ±0.5 kcal/mol)

radical: anion, electron affinity (kcal/mol)
CC(C)C1=Cc2cccc(C(C)(C)C)c2[N]1: CC(C)c1cc2cccc(C(C)(C)C)c2[n-]1, 58.1
O=[N+]([O-])c1ccc(C2=CN=C[N]2)cc1: O=[N+]([O-])c1ccc(-c2cnc[n-]2)cc1, 76.7
Fc1ccc([S])s1: Fc1ccc([S-])s1, 54.7
[S]C1CCC(Cl)C(Br)C1: [S-]C1CCC(Cl)C(Br)C1, 59.5
N#Cc1cccc(CC[S])c1: N#Cc1cccc(CC[S-])c1, 57.4
[CH2]C(=O)N1CCC(S)CC1=O: [CH2-]C(=O)N1CCC(S)CC1=O, 47.9
CC(=O)N1CCC([S])CC1=O: CC(=O)N1CCC([S-])CC1=O, 61.9
CC(=O)N1CCC(S)[CH]C1=O: CC(=O)N1CCC(S)[CH-]C1=O, 55.9
[CH2]C(=O)CCCC(Br)c1ccco1: [CH2-]C(=O)CCCC(Br)c1ccco1, 52.5
CC(=O)[CH]CCC(Br)c1ccco1: CC(=O)[CH-]CCC(Br)c1ccco1, 47.7
CCc1cccc(CO)c1C([O])=O: CCc1cccc(CO)c1C(=O)[O-], 94.6